Molecules relaxed and distorted: calculated positions (bohr); atoms in the order of the SMILES, hydrogens last

## C[S@](=O)CC(=S)S(C)(=O)=O

Relaxed:
atom x y z
C1 -2.775 -0.249 3.631
S2 -4.703 -0.627 0.867
O3 -6.214 -2.935 1.266
C4 -2.164 -1.591 -1.322
C5 -0.364 0.513 -1.824
S6 -1.113 3.239 -2.960
S7 2.818 -0.309 -0.957
C8 4.689 2.361 -1.612
O9 2.799 -0.720 1.723
O10 3.545 -2.316 -2.620
H11 -4.091 0.163 5.156
H12 -1.760 -1.996 3.997
H13 -1.464 1.314 3.379
H14 -1.275 -3.270 -0.527
H15 -3.186 -2.083 -3.036
H16 4.623 2.777 -3.618
H17 4.056 3.953 -0.487
H18 6.579 1.775 -1.050

0.2084 hartree higher:
atom x y z
C1 -2.685 -0.385 3.569
S2 -4.678 -0.778 1.084
O3 -5.875 -3.260 1.221
C4 -2.024 -1.624 -1.399
C5 -0.443 0.462 -2.036
S6 -1.350 3.714 -2.799
S7 3.119 -0.581 -0.988
C8 4.999 2.246 -1.716
O9 2.919 -0.651 1.873
O10 3.587 -2.524 -2.857
H11 -3.845 0.155 5.192
H12 -1.591 -1.654 3.860
H13 -1.340 1.375 3.620
H14 -1.441 -3.292 -0.402
H15 -3.162 -1.903 -2.780
H16 4.588 2.671 -3.510
H17 4.160 4.277 -0.808
H18 6.313 1.670 -0.864

## C=C[C@H]1N[C@H]1C1CCC1

0.0357 hartree higher:
atom x y z
C1 4.179 -3.729 0.652
C2 3.526 -1.939 2.296
C3 3.320 0.782 1.678
N4 3.585 1.520 -0.983
C5 1.129 1.867 0.271
C6 -1.013 0.290 -0.651
C7 -2.785 1.390 -2.701
C8 -5.014 0.093 -1.329
C9 -3.354 -0.008 1.070
H10 4.284 -5.687 1.219
H11 4.616 -3.245 -1.283
H12 3.098 -2.437 4.238
H13 4.153 2.034 3.070
H14 4.517 3.185 -1.104
H15 0.619 3.788 0.788
H16 -0.312 -1.556 -1.234
H17 -2.414 0.898 -4.661
H18 -2.908 3.441 -2.527
H19 -6.799 1.104 -1.223
H20 -5.350 -1.792 -2.080
H21 -3.457 -1.673 2.270
H22 -3.705 2.184 2.574

Relaxed:
atom x y z
C1 4.179 -3.729 0.652
C2 3.526 -1.939 2.296
C3 3.320 0.782 1.678
N4 3.585 1.520 -0.983
C5 1.129 1.867 0.271
C6 -1.013 0.290 -0.651
C7 -2.785 1.390 -2.701
C8 -5.014 0.093 -1.329
C9 -3.354 -0.008 1.070
H10 4.284 -5.687 1.219
H11 4.616 -3.245 -1.283
H12 3.098 -2.437 4.238
H13 4.153 2.034 3.070
H14 4.517 3.185 -1.104
H15 0.619 3.788 0.788
H16 -0.312 -1.556 -1.234
H17 -2.414 0.898 -4.661
H18 -2.908 3.441 -2.527
H19 -6.799 1.104 -1.223
H20 -5.350 -1.792 -2.080
H21 -3.457 -1.673 2.270
H22 -3.625 1.678 2.226

## c1ccc(C[C@H]2N[C@@H]2c2cccs2)cc1

0.1188 hartree higher:
atom x y z
C1 -1.222 -4.180 5.657
C2 0.972 -5.059 4.575
C3 1.369 -4.804 2.159
C4 -0.517 -3.872 0.299
C5 -0.034 -3.425 -2.362
C6 1.150 -0.657 -2.824
N7 0.670 0.187 -5.200
C8 -0.567 1.402 -3.339
C9 -0.009 4.028 -2.334
C10 1.391 4.628 -0.155
C11 1.695 7.177 0.319
C12 0.559 8.451 -1.716
S13 -0.756 6.632 -4.026
C14 -2.902 -2.902 1.502
C15 -3.106 -3.249 4.063
H16 -1.737 -4.608 7.642
H17 2.318 -5.806 5.786
H18 3.129 -5.344 0.967
H19 -1.748 -3.462 -3.420
H20 1.321 -4.735 -3.093
H21 2.953 -0.341 -1.717
H22 2.298 1.487 -5.658
H23 -2.678 1.206 -3.321
H24 1.974 3.251 1.217
H25 2.621 7.947 1.627
H26 0.758 10.697 -1.930
H27 -4.338 -2.198 0.312
H28 -5.012 -2.711 5.111

Relaxed:
atom x y z
C1 -1.344 -4.291 5.626
C2 0.945 -5.028 4.564
C3 1.351 -4.748 1.982
C4 -0.517 -3.736 0.424
C5 -0.027 -3.316 -2.346
C6 1.024 -0.710 -2.797
N7 0.774 0.317 -5.363
C8 -0.666 1.465 -3.249
C9 0.039 3.988 -2.289
C10 1.312 4.585 -0.117
C11 1.642 7.231 0.215
C12 0.608 8.598 -1.713
S13 -0.764 6.685 -3.931
C14 -2.806 -3.005 1.509
C15 -3.222 -3.281 4.088
H16 -1.665 -4.513 7.629
H17 2.412 -5.824 5.743
H18 3.132 -5.334 1.162
H19 -1.763 -3.520 -3.439
H20 1.311 -4.717 -3.053
H21 2.764 -0.292 -1.801
H22 2.281 1.440 -5.743
H23 -2.673 1.091 -3.388
H24 1.959 3.167 1.203
H25 2.596 8.075 1.806
H26 0.582 10.618 -1.946
H27 -4.278 -2.224 0.320
H28 -5.009 -2.713 4.896

## CS(=O)(=O)/C=C/C(=O)OO

Relaxed:
atom x y z
C1 -3.535 -1.789 -3.646
S2 -2.782 -2.425 -0.466
O3 -5.060 -2.302 0.986
O4 -1.199 -4.616 -0.383
C5 -0.939 0.210 0.401
C6 1.455 -0.111 1.094
C7 2.942 2.094 1.944
O8 2.242 4.263 2.055
O9 5.281 1.364 2.601
O10 6.740 3.493 3.418
H11 -4.565 -0.016 -3.754
H12 -1.807 -1.735 -4.753
H13 -4.735 -3.344 -4.252
H14 -1.873 2.029 0.449
H15 2.340 -1.952 1.067
H16 5.487 4.845 3.240

0.1353 hartree higher:
atom x y z
C1 -3.585 -1.442 -3.674
S2 -2.912 -2.386 -0.596
O3 -5.170 -2.188 1.114
O4 -1.204 -4.654 -0.574
C5 -0.966 0.350 0.266
C6 1.522 -0.092 1.250
C7 2.951 2.055 1.811
O8 2.117 4.492 2.141
O9 5.167 1.528 2.522
O10 6.675 3.408 3.261
H11 -4.755 -0.099 -3.867
H12 -1.808 -1.944 -4.594
H13 -4.773 -3.279 -4.256
H14 -1.855 1.864 0.470
H15 2.150 -1.856 0.925
H16 5.460 5.066 3.239

## C=C(/C=C/S)c1ccc(C(F)(F)F)cc1

0.0101 hartree higher:
atom x y z
C1 -0.858 3.778 -4.351
C2 0.430 1.746 -3.303
C3 2.512 0.425 -4.533
C4 3.750 -1.529 -3.498
S5 6.253 -3.215 -4.828
C6 -0.376 0.878 -0.752
C7 0.703 1.924 1.413
C8 -0.043 1.122 3.799
C9 -1.875 -0.748 4.026
C10 -2.615 -1.685 6.594
F11 -2.403 0.114 8.356
F12 -1.149 -3.615 7.339
F13 -4.999 -2.518 6.648
C14 -2.958 -1.816 1.884
C15 -2.201 -1.005 -0.495
H16 -0.158 4.343 -6.276
H17 -2.278 4.674 -3.509
H18 3.047 1.106 -6.391
H19 3.239 -2.228 -1.645
H20 6.373 -1.919 -6.995
H21 2.123 3.381 1.219
H22 0.782 1.954 5.470
H23 -4.387 -3.261 2.075
H24 -3.039 -1.825 -2.170

Relaxed:
atom x y z
C1 -0.736 3.700 -4.424
C2 0.430 1.746 -3.303
C3 2.512 0.425 -4.533
C4 3.750 -1.529 -3.498
S5 6.253 -3.215 -4.828
C6 -0.376 0.878 -0.752
C7 0.703 1.924 1.413
C8 -0.043 1.122 3.799
C9 -1.875 -0.748 4.026
C10 -2.615 -1.685 6.594
F11 -2.403 0.114 8.356
F12 -1.149 -3.615 7.339
F13 -4.999 -2.518 6.648
C14 -2.958 -1.816 1.884
C15 -2.201 -1.005 -0.495
H16 -0.158 4.343 -6.276
H17 -2.278 4.674 -3.509
H18 3.047 1.106 -6.391
H19 3.239 -2.228 -1.645
H20 6.373 -1.919 -6.995
H21 2.123 3.381 1.219
H22 0.782 1.954 5.470
H23 -4.387 -3.261 2.075
H24 -3.039 -1.825 -2.170

## CO/C=C/C=C/C=C\[C@H]1CO1

0.0161 hartree higher:
atom x y z
C1 0.512 5.284 7.045
O2 0.859 6.826 4.903
C3 0.700 5.757 2.674
C4 0.520 3.249 2.066
C5 0.395 2.422 -0.447
C6 0.152 -0.088 -1.128
C7 0.259 -0.855 -3.735
C8 -0.055 -3.215 -4.624
C9 -0.353 -5.424 -3.071
C10 -1.869 -7.656 -3.980
O11 0.794 -7.737 -3.947
H12 0.616 6.422 8.653
H13 2.082 3.812 7.082
H14 -1.208 4.219 6.951
H15 0.990 7.172 1.163
H16 0.280 1.895 3.585
H17 0.623 3.818 -1.960
H18 0.035 -1.425 0.280
H19 0.318 0.671 -5.108
H20 -0.076 -3.467 -6.686
H21 -0.186 -5.246 -1.075
H22 -2.723 -7.517 -5.916
H23 -2.672 -8.887 -2.680

Relaxed:
atom x y z
C1 0.543 5.239 7.024
O2 0.846 6.868 4.925
C3 0.775 5.761 2.633
C4 0.481 3.295 2.104
C5 0.441 2.407 -0.479
C6 0.189 -0.035 -1.160
C7 0.169 -0.834 -3.775
C8 -0.075 -3.212 -4.637
C9 -0.376 -5.485 -3.069
C10 -1.830 -7.655 -3.999
O11 0.861 -7.721 -4.005
H12 0.640 6.429 8.689
H13 2.050 3.830 7.082
H14 -1.281 4.285 6.950
H15 0.992 7.149 1.147
H16 0.271 1.908 3.591
H17 0.627 3.823 -1.952
H18 0.004 -1.448 0.310
H19 0.367 0.661 -5.162
H20 -0.047 -3.552 -6.655
H21 -0.222 -5.268 -1.041
H22 -2.697 -7.540 -5.850
H23 -2.730 -8.910 -2.658

## Fc1ccc(-c2ccc(C3CCC3)s2)cc1

Relaxed:
atom x y z
F1 -7.210 0.669 -9.698
C2 -5.938 0.369 -7.522
C3 -4.246 2.215 -6.780
C4 -2.945 1.892 -4.523
C5 -3.319 -0.253 -3.029
C6 -1.966 -0.600 -0.638
C7 -2.737 -1.892 1.469
C8 -0.933 -1.838 3.456
C9 1.207 -0.514 2.864
C10 3.495 -0.115 4.442
C11 4.671 2.554 4.711
C12 7.302 1.297 4.768
C13 6.109 -1.034 3.484
S14 1.001 0.677 -0.166
C15 -5.033 -2.084 -3.857
C16 -6.363 -1.782 -6.098
H17 -3.974 3.867 -7.943
H18 -1.646 3.344 -3.902
H19 -4.558 -2.803 1.604
H20 -1.201 -2.739 5.268
H21 3.129 -0.905 6.311
H22 4.083 3.690 6.320
H23 4.403 3.639 2.982
H24 8.840 2.244 3.793
H25 7.885 0.870 6.695
H26 6.211 -0.891 1.432
H27 6.726 -2.908 4.064
H28 -5.304 -3.782 -2.751
H29 -7.686 -3.188 -6.754

0.2857 hartree higher:
atom x y z
F1 -7.395 0.722 -9.673
C2 -5.737 0.587 -7.664
C3 -4.335 2.055 -6.815
C4 -2.922 2.166 -4.634
C5 -3.221 -0.236 -2.968
C6 -2.085 -0.675 -0.544
C7 -2.845 -1.526 1.608
C8 -0.952 -1.869 3.567
C9 1.420 -0.447 2.904
C10 3.504 -0.077 4.446
C11 4.623 2.726 4.659
C12 7.258 1.322 4.568
C13 6.108 -0.981 3.467
S14 1.049 0.751 -0.129
C15 -4.918 -2.206 -3.692
C16 -6.504 -1.599 -6.193
H17 -3.975 3.813 -7.880
H18 -1.779 3.206 -4.073
H19 -4.659 -2.913 1.629
H20 -1.050 -2.678 5.506
H21 2.992 -0.808 5.996
H22 4.009 3.750 6.187
H23 4.200 3.631 3.128
H24 8.990 2.186 3.722
H25 7.815 0.717 6.659
H26 6.147 -0.806 1.413
H27 6.686 -3.009 4.204
H28 -5.348 -3.770 -2.611
H29 -7.718 -3.092 -6.638